Bond lengths and angles of CN/C(=C(\C=C/c1ncnn1CO)c1nn[nH]n1)c1nccs1, computed (gas phase, atoms numbered as in the SMILES, hydrogens last)

bond: length (Å)
- C1-N2: 1.462
- N2-C3: 1.371
- C3=C4: 1.364
- C4-C5: 1.469
- C5=C6: 1.342
- C6-C7: 1.465
- C7:N8: 1.328
- N8:C9: 1.357
- C9:N10: 1.319
- N10:N11: 1.353
- N11-C12: 1.467
- C12-O13: 1.379
- C4-C14: 1.459
- C14:N15: 1.363
- N15:N16: 1.305
- N16:N17: 1.317
- N17:N18: 1.323
- C3-C19: 1.475
- C19:N20: 1.306
- N20:C21: 1.370
- C21:C22: 1.362
- C22:S23: 1.709
- N11:C7: 1.353
- N18:C14: 1.333
- S23:C19: 1.717

angle: value (degrees)
- C1-N2-C3: 120.5
- N2-C3-C4: 124.5
- N2-C3-C19: 115.7
- C4-C3-C19: 119.8
- C3-C4-C5: 123.1
- C3-C4-C14: 121.7
- C5-C4-C14: 115.0
- C4-C5-C6: 126.6
- C5-C6-C7: 126.5
- C6-C7-N8: 123.1
- C6-C7-N11: 127.0
- N8-C7-N11: 109.9
- C7-N8-C9: 102.7
- N8-C9-N10: 115.1